**Geometry of Oc1cnc[nH]1, C3H4N2O (calculated, gas phase, Å, at the energy minimum)**

10
Oc1cnc[nH]1 C3H4N2O
O 0.20 -1.06 1.70
C 0.03 -0.26 0.62
C -0.38 1.02 0.43
N -0.35 1.31 -0.93
C 0.06 0.22 -1.51
N 0.31 -0.78 -0.61
H -0.04 -0.57 2.49
H -0.68 1.75 1.16
H 0.20 0.08 -2.57
H 0.64 -1.71 -0.79

Rotational constants (GHz): 9.474, 3.697, 2.659